**(AgBr)24 clusters by shape (from a machine-learned potential, ±0.017 eV), calculated**

| shape | neighbours per atom | length × width × height (Å) | energy above the lowest of the shapes tried (eV) |
| --- | --- | --- | --- |
| irregular | 4.0 | 9.6 × 9.6 × 7.6 | 0.00 |
| stack of 4 rings of 12 atoms | 3.5 | 9.9 × 9.9 × 9.3 | 3.75 |
| stack of 8 rings of 6 atoms | 3.8 | 19.5 × 5.9 × 5.2 | 0.67 |

Lowest (Å):
atom,x,y,z
Ag,1.022,1.729,-0.069
Br,-0.841,-0.182,2.902
Ag,0.453,0.074,5.249
Br,0.747,0.174,7.922
Br,-1.089,3.055,-0.233
Ag,-0.714,2.474,2.515
Br,-0.866,2.622,5.504
Ag,0.486,2.852,8.037
Ag,-0.026,5.417,0.126
Br,-0.534,5.208,2.931
Ag,-0.680,5.617,5.666
Br,-0.786,5.211,8.319
Br,0.177,8.050,0.083
Ag,-0.002,8.007,2.717
Br,-1.026,8.372,5.096
Ag,1.098,8.174,6.396
Br,2.956,0.074,-0.142
Ag,1.586,-0.387,2.053
Br,2.837,-1.129,4.432
Ag,3.240,0.362,7.707
Ag,3.980,2.550,0.296
Br,2.246,2.692,2.550
Ag,1.685,2.772,5.324
Br,2.885,3.641,9.229
Br,2.745,4.998,-0.224
Ag,2.276,5.639,2.470
Br,2.276,5.541,5.418
Ag,1.652,6.034,8.501
Ag,2.768,7.874,0.238
Br,2.780,8.322,3.116
Ag,4.040,7.770,5.544
Br,3.047,8.213,8.036
Ag,4.071,0.833,2.953
Br,6.617,0.231,3.185
Ag,5.307,-0.163,5.497
Br,5.724,-0.075,8.119
Br,6.454,3.221,-0.260
Ag,6.245,2.641,2.363
Br,4.241,2.439,5.635
Ag,5.321,2.550,8.235
Ag,5.573,5.619,0.132
Br,5.379,5.032,3.043
Ag,6.282,5.683,5.429
Br,6.665,4.845,7.831
Br,5.345,8.182,-0.093
Ag,5.601,7.946,2.467
Br,6.512,8.309,4.857
Ag,4.116,5.112,7.255


**(LiBr)4 clusters by shape (±0.4 kcal/mol)**

| shape | neighbours per atom | length × width × height (Å) | energy above the lowest (kcal/mol) |
| --- | --- | --- | --- |
| flat sheet | 2.5 | 7.0 × 3.2 × 0.1 | 17.6 |
| cube | 3.0 | 3.1 × 3.1 × 2.9 | 0.0 |
| flat ring | 2.0 | 5.3 × 5.3 × 0.0 | 20.1 |

Lowest (Å):
8
Li4Br4
Li      0.237      0.196      0.218
Br     -0.085     -0.118      2.638
Br     -0.094      2.615     -0.106
Li      0.218      2.304      2.316
Br      2.660     -0.104     -0.097
Li      2.332      0.211      2.322
Li      2.324      2.311      0.223
Br      2.636      2.633      2.643


**(LiCl)10 clusters by shape (±0.4 kcal/mol)**

shape                         neighbours per atom  length × width × height (Å)  energy above the lowest of the shapes tried (kcal/mol)
hollow cage                   3.0                  8.1 × 4.1 × 3.8              2.7
block of 2 × 2 × 5 atoms      3.6                  9.4 × 2.7 × 2.7              0.0
stack of 2 rings of 10 atoms  3.0                  7.3 × 7.0 × 2.8              15.0

Lowest (Å):
20
Li10Cl10
Li      0.159      0.188      0.166
Cl     -0.200     -0.183      2.402
Li      0.117      0.110      4.686
Cl     -0.176     -0.195      6.972
Li      0.206      0.166      9.204
Cl     -0.122      2.448      0.008
Li      0.067      2.261      2.343
Cl     -0.176      2.509      4.691
Li      0.075      2.246      7.037
Cl     -0.092      2.423      9.375
Cl      2.416     -0.115     -0.006
Li      2.246      0.068      2.331
Cl      2.512     -0.183      4.676
Li      2.275      0.073      7.021
Cl      2.466     -0.121      9.355
Li      2.136      2.145      0.160
Cl      2.514      2.512      2.393
Li      2.219      2.218      4.681
Cl      2.525      2.514      6.967
Li      2.166      2.137      9.201


**(NaCl)16 clusters by shape (±1.7 kJ/mol)**

shape	neighbours per atom	length × width × height (Å)	energy above the lowest of the shapes tried (kJ/mol)
hollow cage	3.0	9.0 × 8.3 × 8.3	200
block of 2 × 2 × 8 atoms	3.8	18.6 × 2.9 × 2.9	85
block of 2 × 4 × 4 atoms	4.0	8.3 × 8.3 × 2.9	0
stack of 4 rings of 8 atoms	3.5	8.2 × 6.7 × 6.7	113

Lowest (Å):
Na (0.19, 0.18, 0.19); Cl (-0.08, -0.05, 2.79); Na (0.09, 0.06, 5.48); Cl (-0.02, 0.05, 8.14); Cl (-0.10, 2.77, -0.03); Na (0.02, 2.71, 2.72); Cl (-0.08, 2.75, 5.43); Na (0.09, 2.71, 8.13); Na (0.07, 5.46, 0.07); Cl (-0.09, 5.42, 2.76); Na (0.02, 5.46, 5.47); Cl (-0.09, 5.39, 8.23); Cl (-0.07, 8.12, 0.06); Na (0.06, 8.11, 2.72); Cl (-0.11, 8.22, 5.40); Na (0.18, 8.00, 8.00); Cl (2.77, 0.06, 0.06); Na (2.66, 0.07, 2.71); Cl (2.83, -0.04, 5.40); Na (2.56, 0.19, 8.00); Na (2.64, 2.72, 0.07); Cl (2.81, 2.76, 2.76); Na (2.71, 2.72, 5.47); Cl (2.83, 2.79, 8.23); Cl (2.81, 5.40, -0.04); Na (2.70, 5.47, 2.72); Cl (2.81, 5.43, 5.43); Na (2.65, 5.48, 8.12); Na (2.51, 8.00, 0.18); Cl (2.80, 8.23, 2.78); Na (2.63, 8.12, 5.47); Cl (2.75, 8.14, 8.13)


**(SrO)4 clusters by shape (±1.7 kJ/mol)**

shape	neighbours per atom	length × width × height (Å)	energy above the lowest (kJ/mol)
cube	3.0	2.5 × 2.5 × 2.4	0
flat sheet	2.5	6.9 × 2.6 × 0.0	248
flat ring	2.0	5.2 × 5.2 × 0.0	338

Lowest (Å):
atom,x,y,z
Sr,0.146,0.135,0.137
O,0.234,0.224,2.425
O,0.254,2.422,0.240
Sr,0.149,2.511,2.527
O,2.433,0.218,0.243
Sr,2.520,0.116,2.530
Sr,2.542,2.505,0.154
O,2.436,2.404,2.440


**LiI clusters by size (errors not measured)**

units,neighbours per atom,mean bond (Å),"binding energy per unit, from single units (eV)"
2,2.0,2.58,0.97
3,2.0,2.56,1.15
4,3.0,2.70,1.40
5,3.0,2.71,1.38
6,3.0,2.68,1.48
8,3.2,2.72,1.52